Conformers of NC(=O)C/C(O)=C\Oc1ccccc1, computed (gas phase, atoms numbered as in the SMILES, hydrogens last, from a machine-learned potential, ±0.4 kJ/mol)

conformer: shape | energy above the lowest (kJ/mol)
- 1: H15-N1-C2-O3 -175°; N1-C2-C4-C5 -137°; C2-C4-C5-O6 -53°; C4-C5-O6-H19 30°; C5-C7-O8-C9 -127°; hydrogen bond O6-H···O3 1.85 Å | 0.0
- 2: H15-N1-C2-O3 -7°; N1-C2-C4-C5 -121°; C2-C4-C5-O6 -57°; C4-C5-O6-H19 25°; C5-C7-O8-C9 -84°; hydrogen bond O6-H···O3 1.92 Å | 0.2
- 3: H15-N1-C2-O3 174°; N1-C2-C4-C5 136°; C2-C4-C5-O6 54°; C4-C5-O6-H19 -30°; C5-C7-O8-C9 -123°; hydrogen bond O6-H···O3 1.86 Å | 1.1